# Calculated reaction enthalpies from bond strengths (isolated molecules, 298.15 K, bond dissociation enthalpies in kJ/mol, machine-learned potential, ±2 kJ/mol)

N#Cc1ccnc(C(=O)O)c1 + ClCl → Cl + N#Cc1ccnc(C(=O)O)c1Cl: ΔH -89 kJ/mol
  broken: H-C in N#Cc1ccnc(C(=O)O)c1 493, Cl-Cl in ClCl 242
  formed: H-Cl in Cl 431, C-Cl in N#Cc1ccnc(C(=O)O)c1Cl 393

C=CCc1cccc(C=C)c1 + Cl → C=CCc1cccc(C=CCl)c1 + [H][H]: ΔH 64 kJ/mol
  broken: C-H in C=CCc1cccc(C=C)c1 464, Cl-H in Cl 431
  formed: C-Cl in C=CCc1cccc(C=CCl)c1 396, H-H in [H][H] 435

COC(=O)COC(=O)C(O)C(C)=O + N → COC(=O)COC(=O)C(N)O + CC=O: ΔH 47 kJ/mol
  broken: C-C in COC(=O)COC(=O)C(O)C(C)=O 286, N-H in N 449
  formed: C-N in COC(=O)COC(=O)C(N)O 315, C-H in CC=O 373

C#Cc1conn1 + BrBr → Brc1conn1 + C#CBr: ΔH 48 kJ/mol
  broken: C-C in C#Cc1conn1 614, Br-Br in BrBr 192
  formed: C-Br in Brc1conn1 359, C-Br in C#CBr 399